Calculated bonds broken and formed (isolated molecules, 298.15 K, bond dissociation enthalpies in kJ/mol, machine-learned potential, ±3 kJ/mol):

C1CCC23OCCCNC2C3OC1 + chloromethane, CCl → methane, C + ClC1CCOC2C3NCCCOC32C1; broken H-C in C1CCC23OCCCNC2C3OC1 399.0, C-Cl in chloromethane, CCl 349.7; formed H-C in methane, C 438.0, C-Cl in ClC1CCOC2C3NCCCOC32C1 359.2; ΔH 748.7 - 797.2 = -48.5 kJ/mol

NCc1cccc(-c2ccc(N)cc2)c1 + hydrogen sulfide, S → NCc1cccc(S)c1 + aniline, Nc1ccccc1; broken C-C in NCc1cccc(-c2ccc(N)cc2)c1 497.8, S-H in hydrogen sulfide, S 380.5; formed C-S in NCc1cccc(S)c1 366.6, C-H in aniline, Nc1ccccc1 475.5; ΔH 878.3 - 842.1 = 36.2 kJ/mol